Calculated positions (Å), relaxed positions (Å), forces (eV/Å, ±0.009) and work on the way back, half of force times distance (eV), distorted molecules. Atoms in the order of the SMILES, hydrogens last

FC(F)(F)OC/C=C\Br:

13
positions, relaxed positions, forces, work
F 1.627 1.028 -2.683 1.630 1.009 -2.690 0.163 -0.428 0.248 0.003
C 1.628 0.613 -1.429 1.603 0.645 -1.421 -1.221 1.605 0.654 0.044
F 2.301 -0.506 -1.294 2.324 -0.474 -1.286 0.362 -0.004 -0.110 0.004
F 2.240 1.594 -0.687 2.224 1.587 -0.701 -0.288 -1.154 -0.590 0.010
O 0.315 0.474 -1.040 0.327 0.480 -1.056 1.419 0.488 -1.814 0.024
C 0.165 0.028 0.249 0.145 0.029 0.300 -0.728 -0.383 3.319 0.092
C -1.305 0.058 0.585 -1.319 0.059 0.561 -0.785 -0.543 -0.002 0.005
C -2.021 -0.855 1.279 -2.002 -0.841 1.259 2.010 0.988 -1.101 0.037
Br -1.236 -2.369 2.026 -1.229 -2.365 2.050 0.081 -0.403 0.225 0.002
H 0.555 -0.984 0.434 0.552 -0.973 0.410 0.002 0.263 -0.383 0.006
H 0.651 0.702 1.006 0.671 0.708 0.972 -0.065 -0.373 -0.819 0.012
H -1.867 0.906 0.187 -1.864 0.903 0.159 0.178 -0.182 0.082 -0.001
H -3.058 -0.787 1.408 -3.061 -0.764 1.443 -1.126 0.127 0.288 0.008

Sum of the work: 0.248 eV. Energy above the relaxed shape: 0.241 eV

BrCO[SiH2]c1ccncc1:

18
positions, relaxed positions, forces, work
Br -1.404 -2.219 -2.236 -1.455 -2.197 -2.241 -0.374 -0.322 0.191 0.006
C -0.474 -0.473 -2.507 -0.447 -0.533 -2.569 -0.852 -1.915 -3.005 0.139
O -1.188 0.565 -2.165 -1.136 0.587 -2.172 -1.555 2.005 2.363 -0.027
Si -1.655 0.910 -0.513 -1.566 0.894 -0.601 2.022 -2.640 -0.562 0.136
C -0.256 0.351 0.770 -0.183 0.395 0.541 -3.704 3.674 -5.770 0.606
C 0.871 1.029 0.812 0.944 1.199 0.728 5.736 9.995 -0.476 1.079
C 1.963 0.945 1.697 1.961 0.768 1.571 -4.097 -7.378 -1.400 0.745
N 1.971 -0.410 2.201 1.932 -0.392 2.232 -1.383 2.061 1.531 0.069
C 0.803 -1.113 2.158 0.857 -1.163 2.053 2.689 -2.651 -0.979 0.190
C -0.261 -0.844 1.207 -0.210 -0.820 1.230 5.114 -1.925 6.032 0.177
H 0.374 -0.671 -1.980 0.482 -0.675 -2.022 2.460 -0.118 1.631 0.099
H -0.282 -0.548 -3.593 -0.290 -0.507 -3.639 -0.120 0.470 0.609 -0.004
H -2.849 0.122 -0.143 -2.782 0.153 -0.235 -0.050 0.367 -0.176 0.012
H -1.611 2.288 -0.582 -1.785 2.347 -0.564 -0.511 1.972 0.112 0.104
H 1.039 2.205 0.189 1.036 2.158 0.233 -1.195 -3.375 1.473 0.114
H 2.867 1.408 1.799 2.839 1.382 1.728 1.776 1.687 -0.086 -0.044
H 0.992 -2.168 2.666 0.850 -2.099 2.597 -1.001 2.194 -1.160 0.187
H -1.034 -1.404 1.166 -1.047 -1.497 1.129 -4.954 -4.102 -0.325 0.229

Sum of the work: 3.817 eV. Energy above the relaxed shape: 4.018 eV

[N-]=[N+]=CCC(=O)OCc1ccccc1:

24
positions, relaxed positions, forces, work
N -1.911 3.765 -4.318 -1.893 3.734 -4.328 3.546 -2.537 2.895 0.057
N -1.099 3.208 -3.609 -1.147 3.248 -3.615 -6.610 4.641 -5.923 0.269
C -0.342 2.717 -2.791 -0.302 2.726 -2.784 4.661 -2.532 2.742 0.091
C -0.796 2.364 -1.410 -0.767 2.319 -1.427 3.368 -2.395 -1.172 0.113
C -0.811 0.839 -1.208 -0.799 0.817 -1.231 -0.897 1.518 0.800 -0.031
O -0.365 0.009 -1.908 -0.317 0.007 -1.978 1.571 -1.273 -2.409 0.123
O -1.424 0.513 -0.091 -1.421 0.515 -0.080 -0.626 0.839 1.473 0.008
C -1.385 -0.870 0.272 -1.424 -0.887 0.280 -2.372 -0.613 -1.040 0.047
C -0.186 -1.227 1.001 -0.169 -1.256 1.012 1.348 -1.060 1.144 0.033
C -0.030 -1.074 2.399 -0.059 -0.998 2.378 -4.217 2.242 -2.675 0.174
C 1.109 -1.278 2.991 1.107 -1.313 3.064 1.834 -0.281 4.601 0.171
C 2.171 -1.833 2.334 2.175 -1.894 2.387 0.953 -0.492 0.091 0.019
C 2.102 -2.109 0.997 2.071 -2.157 1.025 -0.420 -1.130 -0.867 0.021
C 0.847 -1.838 0.357 0.905 -1.838 0.338 2.351 -0.141 -1.885 0.086
H 0.679 2.398 -3.135 0.658 2.465 -3.192 -1.245 0.431 0.298 0.019
H -1.699 2.746 -1.263 -1.759 2.717 -1.218 -3.961 1.467 0.867 0.117
H -0.143 2.739 -0.644 -0.111 2.717 -0.650 0.427 0.367 0.279 0.002
H -1.564 -1.480 -0.662 -1.545 -1.481 -0.622 0.441 0.557 1.120 0.026
H -2.262 -0.985 0.919 -2.296 -0.995 0.918 0.110 0.038 -0.158 -0.002
H -0.843 -0.564 2.890 -0.892 -0.549 2.904 -0.211 -0.187 0.426 0.007
H 1.143 -1.109 4.121 1.182 -1.112 4.123 0.255 -0.217 -1.743 0.004
H 2.981 -2.115 2.958 3.081 -2.144 2.918 0.999 -0.129 0.003 0.052
H 2.941 -2.687 0.506 2.899 -2.610 0.497 -1.221 1.002 0.366 0.063
H 0.791 -1.968 -0.740 0.823 -2.027 -0.723 -0.086 -0.117 0.766 0.009

Sum of the work: 1.478 eV. Energy above the relaxed shape: 1.456 eV

CC#CCC[C@@H](Cl)S(C)(=O)=O:

22
positions, relaxed positions, forces, work
C 0.539 3.672 -1.325 0.532 3.692 -1.295 1.275 4.783 1.868 0.071
C 0.300 2.359 -1.542 0.270 2.288 -1.595 -2.787 -12.076 -2.856 0.546
C -0.016 1.118 -1.875 0.057 1.133 -1.868 2.327 8.167 2.012 0.153
C -0.223 -0.288 -2.145 -0.180 -0.285 -2.144 1.519 -0.608 -1.018 0.031
C 0.303 -1.200 -1.044 0.291 -1.182 -0.998 -1.738 3.028 1.427 0.071
C -0.381 -0.739 0.254 -0.402 -0.849 0.310 -0.212 -3.400 1.057 0.219
Cl -2.128 -1.145 0.297 -2.146 -1.180 0.239 0.165 0.341 -0.291 0.001
S 0.354 -1.731 1.659 0.362 -1.811 1.629 1.400 -4.024 -2.492 0.204
C -0.605 -1.345 3.032 -0.570 -1.407 3.070 1.898 -5.128 1.903 0.228
O 0.260 -3.210 1.363 0.183 -3.203 1.344 -0.338 3.797 0.704 0.020
O 1.701 -1.226 1.832 1.680 -1.265 1.777 -0.901 0.295 0.145 0.000
H 1.230 4.097 -2.085 1.191 4.127 -2.044 -0.467 -0.068 0.491 0.018
H -0.393 4.256 -1.289 -0.393 4.266 -1.280 0.275 -0.029 -0.310 -0.002
H 0.996 3.860 -0.296 1.012 3.796 -0.323 -0.304 -0.269 -1.271 0.023
H -1.265 -0.444 -2.294 -1.241 -0.451 -2.329 -0.850 -0.391 -0.181 -0.006
H 0.320 -0.614 -3.065 0.351 -0.574 -3.051 -0.545 0.537 0.366 0.005
H 1.319 -1.062 -0.836 1.363 -1.049 -0.842 1.697 0.185 -0.191 0.039
H 0.092 -2.187 -1.257 0.106 -2.228 -1.237 -0.487 -2.095 -0.192 0.038
H -0.251 0.246 0.600 -0.276 0.201 0.570 0.201 1.425 -0.241 -0.031
H -1.565 -1.772 3.045 -1.583 -1.779 2.966 -1.168 -0.146 -0.355 0.025
H -0.493 -0.387 3.206 -0.549 -0.331 3.218 -0.052 4.892 0.824 0.143
H -0.007 -1.877 3.878 -0.054 -1.909 3.885 -0.911 0.783 -1.399 0.004

Sum of the work: 1.801 eV. Energy above the relaxed shape: 1.844 eV

Cc1ccc([C@@](O)(C#N)C[N+](=O)[O-])cc1:

25
positions, relaxed positions, forces, work
C -1.964 1.432 -3.326 -1.912 1.413 -3.356 0.696 -0.877 -3.435 0.078
C -1.097 0.918 -2.280 -1.092 0.931 -2.195 0.837 -0.409 3.388 0.143
C -0.972 1.635 -1.053 -1.001 1.688 -1.026 -1.908 2.886 -0.926 0.092
C -0.266 1.307 0.048 -0.259 1.244 0.060 0.859 -2.586 -0.841 0.079
C 0.357 0.055 -0.057 0.410 0.024 -0.006 1.640 -1.353 3.214 0.146
C 1.123 -0.534 1.197 1.167 -0.513 1.198 2.603 2.084 -0.266 0.079
O 2.196 -1.381 0.743 2.132 -1.427 0.756 -1.501 0.651 -0.572 0.029
C 1.826 0.663 1.942 1.805 0.605 1.940 -7.515 -13.523 -10.499 0.482
N 2.211 1.411 2.574 2.273 1.468 2.550 6.330 12.117 9.916 0.423
C 0.178 -1.188 2.173 0.130 -1.178 2.115 -4.373 -0.152 -3.303 0.200
N 0.710 -1.681 3.377 0.707 -1.663 3.410 -0.201 -0.116 3.058 0.050
O 1.860 -2.071 3.403 1.853 -2.103 3.395 0.731 -0.304 -0.210 0.003
O -0.042 -1.686 4.357 -0.010 -1.617 4.388 0.403 -0.073 -0.692 -0.007
C 0.324 -0.781 -1.131 0.332 -0.741 -1.163 -3.146 4.729 -1.604 0.108
C -0.416 -0.286 -2.252 -0.413 -0.284 -2.245 0.490 -2.123 -1.808 -0.008
H -1.723 0.826 -4.278 -1.660 0.872 -4.266 -0.261 1.106 1.132 0.024
H -3.021 1.282 -3.237 -2.975 1.268 -3.163 -0.583 -0.070 0.735 0.014
H -1.781 2.484 -3.545 -1.753 2.475 -3.533 -0.003 -0.075 0.055 0.001
H -1.499 2.608 -0.944 -1.506 2.644 -0.969 0.208 -0.638 -0.556 -0.005
H -0.156 1.880 0.930 -0.186 1.861 0.946 -0.137 0.674 0.528 0.000
H 2.554 -1.840 1.496 2.486 -1.856 1.547 0.094 -0.172 0.657 0.015
H -0.736 -0.484 2.383 -0.673 -0.499 2.379 1.941 -1.318 -0.131 0.071
H -0.305 -2.124 1.626 -0.265 -2.058 1.609 1.041 1.801 1.027 0.072
H 0.842 -1.625 -1.187 0.867 -1.677 -1.223 1.908 -3.345 -0.082 0.112
H -0.411 -0.962 -3.173 -0.457 -0.881 -3.147 -0.154 1.085 1.219 0.063

Sum of the work: 2.264 eV. Energy above the relaxed shape: 2.222 eV